Geometry of OB(O)[C@@H]1CCC[C@@H]2OCCCC[C@H]21, C10H19BO3 (calculated, gas phase, Å, at the energy minimum)

Rotational constants (GHz): 0.992, 0.513, 0.380

33
C10H19BO3
O -1.770 3.488 -0.173
B -1.252 2.493 0.599
O -0.790 2.839 1.842
C -1.263 1.007 0.064
C -2.444 0.253 0.697
C -2.507 -1.184 0.199
C -1.198 -1.900 0.493
C -0.003 -1.191 -0.120
O 1.155 -1.878 0.339
C 2.163 -2.097 -0.627
C 2.629 -0.828 -1.336
C 2.580 0.405 -0.437
C 1.196 1.050 -0.400
C 0.073 0.279 0.298
H -1.750 4.333 0.282
H -0.434 2.095 2.329
H -1.439 1.042 -1.018
H -3.377 0.775 0.478
H -2.334 0.246 1.787
H -2.694 -1.181 -0.879
H -3.339 -1.716 0.664
H -1.036 -1.945 1.574
H -1.216 -2.929 0.131
H -0.070 -1.255 -1.215
H 1.828 -2.840 -1.360
H 2.988 -2.531 -0.065
H 3.645 -1.004 -1.694
H 2.021 -0.640 -2.223
H 2.908 0.146 0.572
H 3.282 1.149 -0.818
H 1.278 2.033 0.074
H 0.883 1.240 -1.433
H 0.286 0.248 1.377